## Tautomers (calculated, gas phase, 298.15 K, ±0.5 to 1 kcal/mol)

tautomer A	tautomer B	ΔH (A to B) (kcal/mol)	ΔG (A to B) (kcal/mol)
C[Si](C)(C)C1CSc2cnsc2C1NOC(N)=O	C[Si](C)(C)C1CSc2cnsc2C1NOC(=N)O	19.1	19.4
C[Si](C)(C)CC(=O)c1ccncc1	C[Si](C)(C)C=C(O)c1ccncc1	10.7	10.8
C[Si](C)(C)CC(=O)c1cnc[nH]1	C[Si](C)(C)C=C(O)C1C=NC=N1	34.4	34.2
C[Si](C)(C)CC(=O)c1cnc[nH]1	C[Si](C)(C)CC(=O)c1c[nH]cn1	1.5	1.5
C[Si](C)(C)CC(=O)c1cnc[nH]1	C[Si](C)(C)C=C(O)c1cnc[nH]1	15.4	14.8
C[Si](C)(C)CC(=O)c1cnc[nH]1	C[Si](C)(C)CC(=O)C1C=NC=N1	23.0	23.1
C[Si](C)(C)CC(=O)c1n[nH]c(NCSC2CCCCC2)n1	C[Si](C)(C)CC(=O)c1nc(=NCSC2CCCCC2)[nH][nH]1	21.9	22.1
C[Si](C)(C)CC(=O)c1n[nH]c(NCSC2CCCCC2)n1	C[Si](C)(C)CC(=O)c1n[nH]c(=NCSC2CCCCC2)[nH]1	5.5	5.7
C[Si](C)(C)CC(=O)c1n[nH]c(NCSC2CCCCC2)n1	C[Si](C)(C)CC(=O)C1N=NC(=NCSC2CCCCC2)N1	31.2	30.9
C[Si](C)(C)CC(C(=O)c1cnncn1)c1ccccc1	C[Si](C)(C)CC(=C(O)c1cnncn1)c1ccccc1	1.5	2.0
C[Si](C)(C)CN(O)c1cc(NOC(=O)O)[nH]n1	C[Si](C)(C)CN(O)c1cc(=NOC(=O)O)[nH][nH]1	6.7	7.2
C[Si](C)(C)CN(O)c1cc(NOC(=O)O)[nH]n1	C[Si](C)(C)CN(O)C1=NNC(=NOC(=O)O)C1	0.1	-0.1
C[Si](C)(C)CN(O)c1cc(NOC(=O)O)[nH]n1	C[Si](C)(C)CN(O)c1cc(NOC(=O)O)n[nH]1	0.4	0.1
C[Si](C)(C)CN(O)c1cc(NOC(=O)O)[nH]n1	C[Si](C)(C)CN(O)C1=NN=C(NOC(=O)O)C1	10.6	10.3
C[Si](C)(C)COC(=O)C1CCNCN(C#N)C1	C[Si](C)(C)COC(O)=C1CCNCN(C#N)C1	22.3	22.5
C[Si](C)(C)COc1cnn[nH]1	C[Si](C)(C)COc1c[nH]nn1	-1.3	-1.3
C[Si](C)(C)COc1cnn[nH]1	C[Si](C)(C)COc1cn[nH]n1	-5.6	-5.7
C[Si](C)(C)Cc1c(N)cccc1O	C[Si](C)(C)CC1C(=N)C=CCC1=O	22.0	21.2
C[Si](C)(C)Cc1c(N)cccc1O	C[Si](C)(C)CC1=C(N)C=CCC1=O	11.7	10.9
C[Si](C)(C)Cc1c(N)cccc1O	C[Si](C)(C)CC1C(=N)CC=CC1=O	21.9	21.3
C[Si](C)(C)Cc1c(N)cccc1O	C[Si](C)(C)CC1=C(O)C=CCC1=N	23.2	22.5
C[Si](C)(C)N(C(=O)Nc1ccnnc1)C(=O)C(F)(F)c1nnns1	C[Si](C)(C)N(C(=O)N=c1cc[nH]nc1)C(=O)C(F)(F)c1nnns1	4.1	4.2
C[Si](C)(C)N(C(=O)Nc1ccnnc1)C(=O)C(F)(F)c1nnns1	C[Si](C)(C)N(C(=O)C(F)(F)c1nnns1)C(O)=Nc1ccnnc1	16.1	15.9
C[Si](C)(C)NC(=O)C1C(NCC2CCCCC2)C1C(N)=O	C[Si](C)(C)NC(=O)C1C(NCC2CCCCC2)C1C(=N)O	15.4	15.0
C[Si](C)(C)NC(=O)C1C(NCC2CCCCC2)C1C(N)=O	C[Si](C)(C)N=C(O)C1C(NCC2CCCCC2)C1C(N)=O	18.1	17.4
C[Si](C)(C)NC(=O)C1C(NCC2CCCCC2)C1C(N)=O	C[Si](C)(C)NC(O)=C1C(NCC2CCCCC2)C1C(=N)O	49.7	49.4
C[Si](C)(C)NC(=O)C1C(NCC2CCCCC2)C1C(N)=O	C[Si](C)(C)N=C(O)C1C(=C(N)O)C1NCC1CCCCC1	54.3	53.1